Conformers (calculated, gas phase, atoms numbered as in the SMILES, hydrogens last, ±0.1 kcal/mol)

CS[C@H](CN)NC(=O)c1ccccc1

conformer,shape,relative energy (kcal/mol)
1,C1-S2-C3-C4 -163°; S2-C3-C4-N5 68°; C3-C4-N5-H21 -55°; S2-C3-N6-C7 -147°; C3-N6-C7-O8 -2°,0.00
2,C1-S2-C3-C4 -162°; S2-C3-C4-N5 68°; C3-C4-N5-H21 171°; S2-C3-N6-C7 -156°; C3-N6-C7-O8 1°,0.59
3,C1-S2-C3-C4 -176°; S2-C3-C4-N5 172°; C3-C4-N5-H21 -179°; S2-C3-N6-C7 -103°; C3-N6-C7-O8 -11°,0.65
4,C1-S2-C3-C4 -56°; S2-C3-C4-N5 -59°; C3-C4-N5-H21 -70°; S2-C3-N6-C7 -148°; C3-N6-C7-O8 1°,2.04
5,C1-S2-C3-C4 54°; S2-C3-C4-N5 62°; C3-C4-N5-H21 175°; S2-C3-N6-C7 -158°; C3-N6-C7-O8 -8°,2.07

CS[C@H](F)NC(=O)c1ccccc1

conformer,shape,relative energy (kcal/mol)
1,C1-S2-C3-F4 -54°; S2-C3-N5-C6 -148°; C3-N5-C6-O7 7°; N5-C6-C8-C9 -21°,0.00
2,C1-S2-C3-F4 -55°; S2-C3-N5-C6 -137°; C3-N5-C6-O7 7°; N5-C6-C8-C9 25°,0.20
3,C1-S2-C3-F4 -174°; S2-C3-N5-C6 -125°; C3-N5-C6-O7 0°; N5-C6-C8-C9 -156°,0.90
4,C1-S2-C3-F4 -171°; S2-C3-N5-C6 -146°; C3-N5-C6-O7 4°; N5-C6-C8-C9 -21°,0.98
5,C1-S2-C3-F4 63°; S2-C3-N5-C6 -151°; C3-N5-C6-O7 5°; N5-C6-C8-C9 -25°,1.89

CS[C@H](NC(=O)c1ccccc1)C(N)=O

conformer,shape,relative energy (kcal/mol)
1,C1-S2-C3-N4 66°; S2-C3-N4-C5 85°; C3-N4-C5-O6 -5°; N4-C5-C7-C8 17°; S2-C3-C13-N14 -57°,0.00
2,C1-S2-C3-N4 67°; S2-C3-N4-C5 83°; C3-N4-C5-O6 -7°; N4-C5-C7-C8 -19°; S2-C3-C13-N14 -59°,0.30
3,C1-S2-C3-N4 -62°; S2-C3-N4-C5 104°; C3-N4-C5-O6 -12°; N4-C5-C7-C8 -15°; S2-C3-C13-N14 -60°,0.55
4,C1-S2-C3-N4 175°; S2-C3-N4-C5 150°; C3-N4-C5-O6 2°; N4-C5-C7-C8 24°; S2-C3-C13-N14 -161°; hydrogen bond N14-H···O6 2.07 Å,3.30
5,C1-S2-C3-N4 71°; S2-C3-N4-C5 171°; C3-N4-C5-O6 2°; N4-C5-C7-C8 -25°; S2-C3-C13-N14 -95°,4.13

CSC(NC(=O)c1ccccc1)SC

conformer,shape,relative energy (kcal/mol)
1,C1-S2-C3-N4 -60°; S2-C3-N4-C5 110°; C3-N4-C5-O6 1°; N4-C5-C7-C8 -23°; S2-C3-S13-C14 -171°,0.00
2,C1-S2-C3-N4 169°; S2-C3-N4-C5 -120°; C3-N4-C5-O6 5°; N4-C5-C7-C8 -160°; S2-C3-S13-C14 170°,0.84
3,C1-S2-C3-N4 -58°; S2-C3-N4-C5 -96°; C3-N4-C5-O6 -3°; N4-C5-C7-C8 24°; S2-C3-S13-C14 175°,1.60
4,C1-S2-C3-N4 177°; S2-C3-N4-C5 144°; C3-N4-C5-O6 -6°; N4-C5-C7-C8 -156°; S2-C3-S13-C14 59°,1.72
5,C1-S2-C3-N4 62°; S2-C3-N4-C5 127°; C3-N4-C5-O6 -4°; N4-C5-C7-C8 -156°; S2-C3-S13-C14 -59°,1.93

CS[C@H](S)NC(=O)c1ccccc1

conformer,shape,relative energy (kcal/mol)
1,C1-S2-C3-S4 -174°; S2-C3-S4-H18 45°; S2-C3-N5-C6 -106°; C3-N5-C6-O7 -4°; N5-C6-C8-C9 23°,0.00
2,C1-S2-C3-S4 -177°; S2-C3-S4-H18 174°; S2-C3-N5-C6 -108°; C3-N5-C6-O7 -1°; N5-C6-C8-C9 -159°,0.21
3,C1-S2-C3-S4 61°; S2-C3-S4-H18 176°; S2-C3-N5-C6 -164°; C3-N5-C6-O7 4°; N5-C6-C8-C9 -23°,0.84
4,C1-S2-C3-S4 53°; S2-C3-S4-H18 176°; S2-C3-N5-C6 -163°; C3-N5-C6-O7 -4°; N5-C6-C8-C9 -157°,0.96
5,C1-S2-C3-S4 -66°; S2-C3-S4-H18 167°; S2-C3-N5-C6 -159°; C3-N5-C6-O7 9°; N5-C6-C8-C9 26°,1.06

N#C[C@H](NC(=O)c1ccccc1)C(N)=O

conformer,shape,relative energy (kcal/mol)
1,C2-C3-N4-C5 83°; C3-N4-C5-O6 -9°; N4-C5-C7-C8 19°; C2-C3-C13-N14 -42°; C3-C13-N14-H23 16°,0.00
2,C2-C3-N4-C5 152°; C3-N4-C5-O6 2°; N4-C5-C7-C8 -157°; C2-C3-C13-N14 -165°; C3-C13-N14-H23 -174°; hydrogen bond N14-H···O6 2.02 Å,0.64
3,C2-C3-N4-C5 150°; C3-N4-C5-O6 4°; N4-C5-C7-C8 -22°; C2-C3-C13-N14 -167°; C3-C13-N14-H23 -173°; hydrogen bond N14-H···O6 2.04 Å,0.92
4,C2-C3-N4-C5 -53°; C3-N4-C5-O6 -3°; N4-C5-C7-C8 -24°; C2-C3-C13-N14 55°; C3-C13-N14-H23 175°; hydrogen bond N14-H···O6 1.97 Å,2.29